# Binding of pairs of molecules (computed, gas phase, best geometry found, against the relaxed molecules far apart, from a machine-learned potential, ±0.1 kcal/mol)

| pair | interaction energy (kcal/mol) | closest contact |
| --- | --- | --- |
| acetic acid, CC(=O)O with neopentane, CC(C)(C)C | -2.8 | H···H 2.16 Å |
| COCOC=O with dimethylamine, CNC | -5.1 | O···H 2.31 Å |
| OB(O)OCF with acetaldehyde, CC=O | -5.7 | H···O 1.96 Å |
| N/C=C/C(F)F with chloroform, ClC(Cl)Cl | -5.7 | F···H 2.29 Å |
| NCCC(N)=O with acetone, CC(C)=O | -5.7 | H···O 2.01 Å |
| CC(=O)/N=C/Cl with hydrogen chloride, Cl | -7.2 | O···H 1.86 Å |